# Conformers, computed (gas phase, atoms numbered as in the SMILES, hydrogens last, machine-learned potential, ±0.4 kJ/mol)

## CC#C[C@@H]1CC[C@H]1C(N)=O

| conformer | shape | energy above the lowest (kJ/mol) |
| --- | --- | --- |
| 1 | C6-C7-C8-N9 170°; C7-C8-N9-H20 -170° | 0.00 |
| 2 | C6-C7-C8-N9 171°; C7-C8-N9-H20 -13° | 0.10 |
| 3 | C6-C7-C8-N9 -101°; C7-C8-N9-H20 -3° | 9.18 |
| 4 | C6-C7-C8-N9 -130°; C7-C8-N9-H20 -179° | 9.74 |

## COCC(=O)c1cccc(SC)c1

| conformer | shape | energy above the lowest (kJ/mol) |
| --- | --- | --- |
| 1 | C1-O2-C3-C4 -65°; O2-C3-C4-O5 132°; C3-C4-C6-C7 -9°; C9-C10-S11-C12 179° | 0.00 |
| 2 | C1-O2-C3-C4 -65°; O2-C3-C4-O5 133°; C3-C4-C6-C7 174°; C9-C10-S11-C12 -178° | 0.69 |
| 3 | C1-O2-C3-C4 75°; O2-C3-C4-O5 -2°; C3-C4-C6-C7 -2°; C9-C10-S11-C12 179° | 1.53 |
| 4 | C1-O2-C3-C4 75°; O2-C3-C4-O5 -2°; C3-C4-C6-C7 -178°; C9-C10-S11-C12 2° | 4.34 |

## N#C[C@@H]1CO[C@@H](c2ccccc2)C1

| conformer | shape | energy above the lowest (kJ/mol) |
| --- | --- | --- |
| 1 | O5-C6-C7-C8 -173° | 0.00 |
| 2 | O5-C6-C7-C8 33° | 1.48 |

## N#C[C@@H]1CO[C@H](c2ccccc2)C1

| conformer | shape | energy above the lowest (kJ/mol) |
| --- | --- | --- |
| 1 | O5-C6-C7-C8 152° | 0.00 |
| 2 | O5-C6-C7-C8 -47° | 0.15 |

## C#CC[C@@H]1CC[C@@H](C#C)C1

| conformer | shape | energy above the lowest (kJ/mol) |
| --- | --- | --- |
| 1 | C2-C3-C4-C5 56° | 0.00 |
| 2 | C2-C3-C4-C5 59° | 2.49 |
| 3 | C2-C3-C4-C5 -64° | 3.35 |
| 4 | C2-C3-C4-C5 -180° | 3.61 |
| 5 | C2-C3-C4-C5 -65° | 4.69 |

## CP(C)CN=C=S

| conformer | shape | energy above the lowest (kJ/mol) |
| --- | --- | --- |
| 1 | C1-P2-C4-N5 -51°; P2-C4-N5-C6 0° | 0.00 |
| 2 | C1-P2-C4-N5 172°; P2-C4-N5-C6 -50° | 7.92 |